Geometry, computed (isolated molecules, Å, at the energy minimum)

**CS(=O)(=O)C[C@@H](CC=O)c1cccs1, C9H12O3S2**

Rotational constants (GHz): 0.692, 0.479, 0.352

26
CS(=O)(=O)C[C@@H](CC=O)c1cccs1
H -1.9199 0.2559 1.0878
O -0.6827 2.8540 -1.8566
O -1.8395 0.7878 -1.1122
H 0.1001 -3.8017 -1.1336
C 0.5585 -2.9333 -0.6871
C -0.1663 -1.8953 -0.0368
C 0.2547 0.3870 1.1145
H 1.3576 1.7801 -0.1542
H 0.4968 -0.4353 -2.1245
O -0.5659 2.2588 3.0571
H -1.1604 -0.6580 2.3722
H 1.3010 1.0866 -2.6483
H 2.6850 -3.3337 -1.0883
H -0.2251 0.5712 -3.4141
S -0.6208 1.5118 -1.3559
C -1.0999 0.2777 1.8080
H 0.9918 0.6120 1.8897
C 1.9052 -2.7110 -0.6843
S 2.2960 -1.2500 0.1199
H -1.2425 -1.8653 0.0351
H -0.0406 2.4886 0.6429
C 0.6409 -0.9047 0.4516
H -2.3492 1.3648 3.2711
C 0.3547 0.5762 -2.4935
C -1.3590 1.3888 2.7847
C 0.3295 1.5871 0.1546

**C1S[C@@H]2CO[C@H]12, C4H6OS**

Rotational constants (GHz): 5.665, 3.033, 2.370

12
C1S[C@@H]2CO[C@H]12
C 0.3693 -0.8828 -0.2373
H -2.4819 0.0247 0.2692
C -0.4573 0.3829 -0.5379
S -0.6075 -1.2127 1.2712
H 0.4737 -1.7212 -0.9163
H 2.2741 0.0482 -0.8529
H -1.4755 1.1229 1.2620
H -0.8512 0.6026 -1.5296
C 1.5384 0.0805 -0.0471
C -1.4730 0.2648 0.5958
H 2.0314 0.0671 0.9231
O 0.6596 1.2231 -0.2004

**O=CC[C@@H](Cc1ccco1)C1CC1, C11H14O2**

Rotational constants (GHz): 1.343, 0.518, 0.427

27
O=CC[C@@H](Cc1ccco1)C1CC1
C 0.3837 -0.2832 1.4228
C 2.1913 -1.9941 -2.1525
H 0.8789 1.1603 -0.0384
H 3.1909 -1.8749 -2.5261
H -0.7462 0.6117 -1.7345
H -1.5608 -0.5369 -0.6764
C -0.4843 2.9226 1.4540
H -0.3361 -1.8259 2.8196
H 1.1847 -0.9578 1.1021
H 1.6639 -4.0986 -2.1081
H 0.5848 2.9970 1.5968
C 0.1614 -2.5542 -1.4307
C 0.2924 -1.2041 -1.3888
O 1.5365 -0.8453 -1.8253
H -0.2723 3.1775 -0.7413
H -0.7141 -3.1078 -1.1397
C 1.4014 -3.0708 -1.9331
H -1.9679 1.3339 1.0653
C -0.5928 -0.1078 -0.9276
C -1.0014 3.0349 0.0439
H -1.0791 3.3486 2.2471
C -1.0056 1.7073 0.7428
H -1.9432 3.5372 -0.1139
O -1.8507 -1.1627 1.6879
C -0.6875 -1.1528 2.0154
C -0.0324 0.6486 0.2881
H 0.8046 0.2974 2.2507